**Isomers (calculated, isolated molecules, 298.15 K)**

C14H9NO2 (±3 kJ/mol):

isomer: ΔH relative to the lowest isomer listed (kJ/mol)
O=C(O)c1ccc2c(ccc3ccccc32)n1: 0
N#Cc1ccc(-c2cccc(C(=O)O)c2)cc1: 62
O=c1cc(-c2ccncc2)oc2ccccc12: 148
N#Cc1ccc(C(=C=O)Cc2ccco2)cc1: 285
C#Cc1ccc(-c2ccc([N+](=O)[O-])cc2)cc1: 521
C#Cc1cccc(-c2ccc([N+](=O)[O-])cc2)c1: 522

C9H14 (±0.8 kJ/mol):

C=C/C(C)=C/C1CCC1: 0
C=C/C(C)=C\C1CCC1: 2

C15H24N2S (±1.2 kJ/mol):

c1csc(CCC[C@H]2CN[C@@H]3CCCNC[C@H]23)c1: 0
c1csc(CCC[C@H]2CN[C@H]3CCCNC[C@H]23)c1: 8
c1csc(CCC[C@H]2CN[C@@H]3CCCNC[C@@H]23)c1: 13
c1csc(CCC[C@H]2CN[C@H]3CCCNC[C@@H]23)c1: 19